Calculated reaction thermochemistry (isolated molecules, 298.15 K, ±2 kJ/mol)

reaction: reaction enthalpy (kJ/mol)
ClC1CCC(Br)CC1 -> ClC1CC=CCC1 + hydrogen bromide (Br): 77.2